Proton affinities of C[SiH2]C(=O)O (computed, isolated molecules, 298.15 K, machine-learned potential, ±0.017 eV):

ion formed: atom | proton affinity (eV)
C[SiH2]C(O)=[OH+]: O | 8.350